## Enthalpies of homolysis of OCCSc1nnns1, computed (isolated molecules, 298.15 K, from a machine-learned potential, ±0.02 eV)

bond: radicals formed; enthalpy of homolysis (eV)
O-H: [O]CCSc1nnns1 + hydrogen atom ([H]); 4.595
C-H: OC[CH]Sc1nnns1 + hydrogen atom ([H]); 4.210
C-O: hydroxyl radical ([OH]) + [CH2]CSc1nnns1; 4.069
C-S: OCC[S] + [c]1nnns1; 3.994
C-H: O[CH]CSc1nnns1 + hydrogen atom ([H]); 3.888
C-C: [CH2]O + [CH2]Sc1nnns1; 3.596
C-S: [CH2]CO + [S]c1nnns1; 3.324